# Calculated geometry and vibrations (gas phase, Å, at the energy minimum)

## CC(=O)CCN=C=N, C5H8N2O

Frequencies (harmonic, cm-1): 48, 54, 107, 117, 190, 267, 329, 430, 470, 481, 587, 623, 649, 768, 812, 913, 954, 969, 1016, 1050, 1105, 1198, 1236, 1274, 1374, 1385, 1396, 1413, 1448, 1474, 1486, 1505, 1774, 2193, 3036, 3045, 3059, 3086, 3115, 3116, 3165, 3583
Zero-point energy: 3.490 eV
Entropy at 298.15 K (vibrations below 60 cm^-1 counted as 60): 392.8 J/(mol K)
Rotational constants (GHz): 3.653, 1.329, 1.081

16
CC(=O)CCN=C=N C5H8N2O
N -0.99 -2.85 -1.77
H -1.13 -1.12 2.09
O 1.26 -0.22 -0.77
C -0.58 -0.98 1.16
C -0.13 0.46 1.05
H -0.53 -2.51 -2.61
H 0.42 0.76 1.94
H 1.30 2.72 0.38
H 0.11 2.57 -0.91
N -1.47 -1.32 0.06
C 1.03 2.14 -0.51
H -1.00 1.12 0.98
C -1.15 -2.03 -0.87
C 0.77 0.70 -0.15
H 1.81 2.20 -1.25
H 0.29 -1.64 1.18

## CC(C)(C)CN=C=N, C6H12N2

Frequencies (harmonic, cm-1): 16, 89, 159, 223, 243, 268, 272, 324, 331, 393, 404, 472, 495, 583, 641, 767, 911, 930, 953, 956, 964, 966, 975, 1058, 1077, 1224, 1255, 1301, 1328, 1367, 1388, 1402, 1404, 1431, 1486, 1489, 1494, 1495, 1513, 1514, 1527, 2199, 3019, 3024, 3026, 3032, 3073, 3098, 3101, 3102, 3108, 3115, 3122, 3588
Zero-point energy: 4.754 eV
Entropy at 298.15 K (vibrations below 60 cm^-1 counted as 60): 395.8 J/(mol K)
Rotational constants (GHz): 4.272, 1.021, 1.014

20
CC(C)(C)CN=C=N C6H12N2
H -0.67 1.93 -0.52
H -0.57 -2.37 -0.28
N 1.80 -0.11 0.28
H -1.39 0.95 -1.80
H -2.10 0.71 1.18
H 0.36 1.01 -1.63
N 3.82 1.05 0.98
H 0.43 -0.98 1.56
C -0.58 0.99 -1.08
C 0.48 -0.11 0.90
H 4.05 1.96 0.61
H -2.80 -0.30 -0.08
H -2.02 -1.05 1.31
H 0.47 -1.54 -1.44
C 2.76 0.55 0.63
C -0.64 -0.21 -0.14
H 0.34 0.79 1.51
C -0.49 -1.50 -0.93
H -1.28 -1.57 -1.68
C -1.97 -0.21 0.62